# Conformers, computed (isolated molecules, atoms numbered as in the SMILES, hydrogens last, from a machine-learned potential, ±0.4 kJ/mol)

## CO[C@@H]1C[C@H](C2CC2)CC[C@@H]1O

{"conformer": "1", "shape": "C1-O2-C3-C4 -71°; C4-C5-C6-C7 83°; C10-C11-O12-H30 -170°; O2 on C3 equatorial; C6 on C5 equatorial; O12 on C11 axial; hydrogen bond O12-H···O2 2.22 Å", "energy_above_the_lowest_kj_per_mol": 0.00}
{"conformer": "2", "shape": "C1-O2-C3-C4 -159°; C4-C5-C6-C7 153°; C10-C11-O12-H30 -161°; O2 on C3 equatorial; C6 on C5 equatorial; O12 on C11 axial; hydrogen bond O12-H···O2 2.22 Å", "energy_above_the_lowest_kj_per_mol": 0.36}
{"conformer": "3", "shape": "C1-O2-C3-C4 -68°; C4-C5-C6-C7 -79°; C10-C11-O12-H30 -169°; O2 on C3 equatorial; C6 on C5 equatorial; O12 on C11 axial; hydrogen bond O12-H···O2 2.21 Å", "energy_above_the_lowest_kj_per_mol": 6.75}
{"conformer": "4", "shape": "C1-O2-C3-C4 -69°; C4-C5-C6-C7 30°; C10-C11-O12-H30 -170°; O2 on C3 equatorial; C6 on C5 equatorial; O12 on C11 axial; hydrogen bond O12-H···O2 2.23 Å", "energy_above_the_lowest_kj_per_mol": 6.94}
{"conformer": "5", "shape": "C1-O2-C3-C4 -160°; C4-C5-C6-C7 -78°; C10-C11-O12-H30 -159°; O2 on C3 equatorial; C6 on C5 equatorial; O12 on C11 axial; hydrogen bond O12-H···O2 2.21 Å", "energy_above_the_lowest_kj_per_mol": 7.04}

## FC(F)(F)O[C@@H]1CCCN1

{"conformer": "1", "shape": "F1-C2-O5-C6 -64°; C2-O5-C6-C7 -104°", "energy_above_the_lowest_kj_per_mol": 0.00}
{"conformer": "2", "shape": "F1-C2-O5-C6 -63°; C2-O5-C6-C7 -103°", "energy_above_the_lowest_kj_per_mol": 0.00}
{"conformer": "3", "shape": "F1-C2-O5-C6 69°; C2-O5-C6-C7 73°", "energy_above_the_lowest_kj_per_mol": 11.71}
{"conformer": "4", "shape": "F1-C2-O5-C6 169°; C2-O5-C6-C7 35°", "energy_above_the_lowest_kj_per_mol": 34.54}

## O=Cc1ccc(O)o1

{"conformer": "1", "shape": "O1-C2-C3-C4 -180°; C5-C6-O7-H12 179°", "energy_above_the_lowest_kj_per_mol": 0.00}
{"conformer": "2", "shape": "O1-C2-C3-C4 0°; C5-C6-O7-H12 0°", "energy_above_the_lowest_kj_per_mol": 5.73}

## CC(C)([C@@H]1CCCC[C@H]1O)S(N)(=O)=O

{"conformer": "1", "shape": "C1-C2-C4-C5 -35°; C8-C9-O10-H31 -153°; C1-C2-S11-N12 -52°; C2-S11-N12-H32 -122°; C2 on C4 equatorial; O10 on C9 equatorial; hydrogen bond O10-H···O14 1.95 Å", "energy_above_the_lowest_kj_per_mol": 0.00}
{"conformer": "2", "shape": "C1-C2-C4-C5 55°; C8-C9-O10-H31 89°; C1-C2-S11-N12 44°; C2-S11-N12-H32 -142°; C2 on C4 equatorial; O10 on C9 equatorial; hydrogen bond O10-H···O13 2.04 Å; hydrogen bond N12-H···O10 1.97 Å", "energy_above_the_lowest_kj_per_mol": 1.78}
{"conformer": "3", "shape": "C1-C2-C4-C5 -24°; C8-C9-O10-H31 112°; C1-C2-S11-N12 63°; C2-S11-N12-H32 115°; C2 on C4 equatorial; O10 on C9 equatorial; hydrogen bond O10-H···O13 1.82 Å", "energy_above_the_lowest_kj_per_mol": 9.31}
{"conformer": "4", "shape": "C1-C2-C4-C5 57°; C8-C9-O10-H31 -135°; C1-C2-S11-N12 173°; C2-S11-N12-H32 -60°; hydrogen bond O10-H···O14 2.03 Å; hydrogen bond N12-H···O10 2.11 Å", "energy_above_the_lowest_kj_per_mol": 13.22}

## N#CC/C=C\[C@@H](C=O)C(N)=O

{"conformer": "1", "shape": "C2-C3-C4-C5 57°; C4-C5-C6-C7 116°; C5-C6-C7-O8 -100°; C5-C6-C9-N10 104°; C6-C9-N10-H18 -173°; hydrogen bond N10-H···N1 2.26 Å", "energy_above_the_lowest_kj_per_mol": 0.00}
{"conformer": "2", "shape": "C2-C3-C4-C5 -74°; C4-C5-C6-C7 142°; C5-C6-C7-O8 95°; C5-C6-C9-N10 -94°; C6-C9-N10-H18 -13°; hydrogen bond N10-H···O8 1.99 Å", "energy_above_the_lowest_kj_per_mol": 4.74}
{"conformer": "3", "shape": "C2-C3-C4-C5 -102°; C4-C5-C6-C7 145°; C5-C6-C7-O8 93°; C5-C6-C9-N10 -90°; C6-C9-N10-H18 -178°; hydrogen bond N10-H···O8 2.00 Å", "energy_above_the_lowest_kj_per_mol": 5.88}
{"conformer": "4", "shape": "C2-C3-C4-C5 134°; C4-C5-C6-C7 159°; C5-C6-C7-O8 50°; C5-C6-C9-N10 -79°; C6-C9-N10-H18 174°; hydrogen bond N10-H···O8 2.20 Å", "energy_above_the_lowest_kj_per_mol": 10.35}

## CN(CCl)C(=O)CC(C)(C)C

{"conformer": "1", "shape": "C1-N2-C3-Cl4 77°; C1-N2-C5-O6 9°; N2-C5-C7-C8 -178°; C5-C7-C8-C9 -61°", "energy_above_the_lowest_kj_per_mol": 0.00}
{"conformer": "2", "shape": "C1-N2-C3-Cl4 78°; C1-N2-C5-O6 9°; N2-C5-C7-C8 -95°; C5-C7-C8-C9 -176°", "energy_above_the_lowest_kj_per_mol": 1.54}
{"conformer": "3", "shape": "C1-N2-C3-Cl4 -69°; C1-N2-C5-O6 168°; N2-C5-C7-C8 -177°; C5-C7-C8-C9 -62°", "energy_above_the_lowest_kj_per_mol": 2.49}
{"conformer": "4", "shape": "C1-N2-C3-Cl4 -73°; C1-N2-C5-O6 169°; N2-C5-C7-C8 103°; C5-C7-C8-C9 61°", "energy_above_the_lowest_kj_per_mol": 2.97}
{"conformer": "5", "shape": "C1-N2-C3-Cl4 68°; C1-N2-C5-O6 -168°; N2-C5-C7-C8 100°; C5-C7-C8-C9 180°", "energy_above_the_lowest_kj_per_mol": 4.50}